## Enthalpies of isomers, calculated (isolated molecules, 298.15 K)

### C6H8O4 (±0.8 kJ/mol)

| isomer | ΔH relative to the lowest isomer listed (kJ/mol) |
| --- | --- |
| CC(=O)O/C=C/C(=O)CO | 0.0 |
| CC(=O)O/C=C\C(=O)CO | 2.5 |

### C14H15F2N3O2 (±1.3 kJ/mol)

| isomer | ΔH relative to the lowest isomer listed (kJ/mol) |
| --- | --- |
| C=C(C=O)[C@@H]1CC[C@H](C(=O)Nc2cccc(C(F)F)n2)N1 | 0.0 |
| C=C(C=O)[C@@H]1CC[C@@H](C(=O)Nc2cccc(C(F)F)n2)N1 | 5.3 |

### C13H24BF3NO4P (±1.4 kJ/mol)

| isomer | ΔH relative to the lowest isomer listed (kJ/mol) |
| --- | --- |
| CN([C@@H]1CC[C@@H]([P@@](C)CC(F)(F)F)[C@H](B(O)O)C1)[C@@H]1C[C@H](O)O1 | 0.0 |
| CN([C@@H]1CC[C@@H]([P@@](C)CC(F)(F)F)[C@@H](B(O)O)C1)[C@H]1C[C@H](O)O1 | 12.9 |
| CN([C@@H]1CC[C@@H]([P@](C)CC(F)(F)F)[C@@H](B(O)O)C1)[C@@H]1C[C@H](O)O1 | 29.9 |
| CN([C@@H]1CC[C@@H]([P@@](C)CC(F)(F)F)[C@H](B(O)O)C1)[C@H]1C[C@@H](O)O1 | 12.0 |

### C17H32O2S (±1.3 kJ/mol)

| isomer | ΔH relative to the lowest isomer listed (kJ/mol) |
| --- | --- |
| CCO[C@@H]1[C@@H](CO)CCC[C@@H]1SC1CCCCCCC1 | 1.9 |
| CCO[C@@H]1[C@@H](CO)CCC[C@H]1SC1CCCCCCC1 | 1.2 |
| CCO[C@@H]1[C@H](CO)CCC[C@H]1SC1CCCCCCC1 | 7.8 |
| CCO[C@@H]1[C@H](CO)CCC[C@@H]1SC1CCCCCCC1 | 0.0 |

### C8H16OSi (±1.9 kJ/mol)

| isomer | ΔH relative to the lowest isomer listed (kJ/mol) |
| --- | --- |
| C[Si](C)(C)[C@@H]1C[C@H]1[C@@H]1CO1 | 0.0 |
| C=C[C@@H](CO)C[C@H]([SiH3])C=C | 68.7 |
| [SiH3][C@H]1CC[C@H]([C@@H]2CO2)CC1 | 28.2 |

### C14H20N2O3S (±4 kJ/mol)

| isomer | ΔH relative to the lowest isomer listed (kJ/mol) |
| --- | --- |
| COc1csnc1C(=O)[C@@H]1CCO[C@@H]2NCC[C@H](C)[C@H]21 | 54.9 |
| CO[C@@H]1CC[C@@H](S(=O)(=O)[C@H]2CCc3ncncc3C2)C1 | 0.0 |
| C[C@@H]1NSC[C@H]1Oc1cnccc1CCO[C@@H](C)C=O | 100.7 |
| C=Cc1c(NO)c(OC)cc(N)c1OC[C@@H]1CCSC1 | 232.4 |
| COC(=O)[C@@H]1Cc2conc2[C@@H]2CC[C@](C)(SC)N[C@@H]12 | 31.4 |

### C7H8F2O3 (±0.9 kJ/mol)

| isomer | ΔH relative to the lowest isomer listed (kJ/mol) |
| --- | --- |
| CC(=O)/C=C\C(=O)OCC(F)F | 14.3 |
| CC(=O)/C=C/C(=O)OCC(F)F | 0.0 |

### C20H31NS (±1.3 kJ/mol)

| isomer | ΔH relative to the lowest isomer listed (kJ/mol) |
| --- | --- |
| c1ccc(SC[C@@H]2CCCN[C@H]2CCCC2CCCC2)cc1 | 0.0 |
| c1ccc(SC[C@@H]2CCCN[C@@H]2CCCC2CCCC2)cc1 | 9.5 |